# Heats of reaction (computed, gas phase, 298.15 K, from a machine-learned potential, ±0.8 kcal/mol)

reaction: type, heat of reaction (kcal/mol), Gibbs energy of reaction (kcal/mol), log10 K
C#Cc1nnsc1C#N + [H][H] → C=Cc1nnsc1C#N: hydrogenation of the C#C bond to C=C, -46.0, -37.1, 27.2
C#Cc1nnsc1C#N + O → C#Cc1nnsc1C(N)=O: addition of water to the C≡N bond, -23.1, -11.6, 8.5
C#Cc1nnsc1C#N + C → C#Cc1nnsc1C + C#N: exchange of groups with methane, 1.0, 0.0, -0.0
C#CC1CC(NC(C)=O)CO1 + ClCl → C#CC1CC(NC(=O)CCl)CO1 + Cl: chlorination of a saturated carbon, -26.9, -25.8, 18.9
C#CC1CC(NC(C)=O)CO1 + [H][H] → C=CC1CC(NC(C)=O)CO1: hydrogenation of the C#C bond to C=C, -43.0, -33.8, 24.8
C#CC1CC(NC(C)=O)CO1 + C → C#C + CC(=O)NC1COC(C)C1: exchange of groups with methane, 3.3, 3.4, -2.5
C#CC1CC(NC(C)=O)CO1 + O → C#CC1CC(N)CO1 + CC(=O)O: hydrolysis of the C(=O)-N bond, 5.8, 4.8, -3.5
CC(C)(C)C=CC(F)C=O + C=CC=C → CC(C)(C)C1CC=CCC1C(F)C=O: Diels-Alder reaction with 1,3-butadiene, -34.4, -18.0, 13.2
CC(C)(C)C=CC(F)C=O + O → CC(C)(C)CC(O)C(F)C=O: addition of water to the C=C bond, -9.7, 2.2, -1.6
CC(C)(C)C=CC(F)C=O + CO → COC(O)C(F)C=CC(C)(C)C: addition of methanol to the carbonyl group, -14.6, -1.4, 1.0
CC(C)(C)C=CC(F)C=O + [H][H] → CC(C)(C)CCC(F)C=O: hydrogenation of the C=C bond, -29.3, -20.7, 15.2
CCc1ccc(C(C)(C)C)cn1 + ClCl → CCc1ccc(C(C)(C)CCl)cn1 + Cl: chlorination of a saturated carbon, -28.4, -27.7, 20.3
CCc1ccc(C(C)(C)C)cn1 + O[N+](=O)[O-] → CCc1cc([N+](=O)[O-])c(C(C)(C)C)cn1 + O: nitration of the aromatic ring with nitric acid, -23.2, -21.7, 15.9
CCc1ccc(C(C)(C)C)cn1 + ClCl → CCc1cc(Cl)c(C(C)(C)C)cn1 + Cl: chlorination of the aromatic ring, -26.8, -25.8, 18.9
CC(=O)NC1CCCC(NC(C)=O)O1 + ClCl → CC(=O)NC1CCCC(Cl)(NC(C)=O)O1 + Cl: chlorination of a saturated carbon, -30.6, -29.4, 21.5
CC(=O)NC1CCCC(NC(C)=O)O1 + C → CC + CC(=O)NC1CCCC(NC=O)O1: exchange of groups with methane, 9.8, 8.7, -6.4
CC(=O)NC1CCCC(NC(C)=O)O1 + ClCl → CC(=O)NC1CC(Cl)CC(NC(C)=O)O1 + Cl: chlorination of a saturated carbon, -29.4, -29.8, 21.8
CC(=O)NC1CCCC(NC(C)=O)O1 + O → CC(=O)NC1CCCC(N)O1 + CC(=O)O: hydrolysis of the C(=O)-N bond, 1.7, -0.1, 0.1
O=C(O)CCC(=O)C(=O)CCO + C → CCCC(=O)O + O=CC(=O)CCO: exchange of groups with methane, 10.7, 7.4, -5.4
O=C(O)CCC(=O)C(=O)CCO + CO → COC(O)(CCO)C(=O)CCC(=O)O: addition of methanol to the carbonyl group, -11.6, 0.9, -0.7
O=C(O)CCC(=O)C(=O)CCO + C#N → N#CC(O)(CCC(=O)O)C(=O)CCO: addition of hydrogen cyanide to the carbonyl group, -12.5, -2.2, 1.6
O=C(O)CCC(=O)C(=O)CCO + O → O=C(O)CCC(O)(O)C(=O)CCO: hydration of the carbonyl group, -8.8, 3.4, -2.5
CSc1ccc2c(N)c[nH]c2c1 + ClCl → Nc1c[nH]c2cc(SCCl)ccc12 + Cl: chlorination of a saturated carbon, -28.0, -26.9, 19.7
CSc1ccc2c(N)c[nH]c2c1 + ClCl → CSc1ccc2c(N)c(Cl)[nH]c2c1 + Cl: chlorination of the aromatic ring, -28.7, -28.5, 20.9
CSc1ccc2c(N)c[nH]c2c1 + O[N+](=O)[O-] → CSc1cc2[nH]cc(N)c2cc1[N+](=O)[O-] + O: nitration of the aromatic ring with nitric acid, -27.5, -25.6, 18.8
CSc1ccc2c(N)c[nH]c2c1 + OO → CS(=O)c1ccc2c(N)c[nH]c2c1 + O: oxidation of the sulfur atom with hydrogen peroxide, -52.8, -50.9, 37.3
CCOC(=O)c1cccc(Cl)c1 + C → CCOC=O + Cc1cccc(Cl)c1: exchange of groups with methane, 9.3, 6.3, -4.6
CCOC(=O)c1cccc(Cl)c1 + ClCl → O=C(OCCCl)c1cccc(Cl)c1 + Cl: chlorination of a saturated carbon, -26.7, -25.6, 18.7
CCOC(=O)c1cccc(Cl)c1 + O[N+](=O)[O-] → CCOC(=O)c1cc(Cl)ccc1[N+](=O)[O-] + O: nitration of the aromatic ring with nitric acid, -23.0, -21.5, 15.8
CCOC(=O)c1cccc(Cl)c1 + O → CCO + O=C(O)c1cccc(Cl)c1: hydrolysis of the C(=O)-O bond, 5.1, 3.7, -2.7